Reaction enthalpies from bond strengths, calculated (isolated molecules, 298.15 K, bond dissociation enthalpies in kJ/mol, ±3 kJ/mol)

O=[N+]([O-])c1cccc(-c2ccccc2)c1 + BrBr (bromine) -> O=[N+]([O-])c1cccc(Br)c1 + Brc1ccccc1 (bromobenzene)
Broken: C-C in O=[N+]([O-])c1cccc(-c2ccccc2)c1 497.0, Br-Br in BrBr (bromine) 192.5
Formed: C-Br in O=[N+]([O-])c1cccc(Br)c1 340.5, C-Br in Brc1ccccc1 (bromobenzene) 343.3
ΔH = 689.5 - 683.8 = 5.7 kJ/mol